Calculated positions (Å), relaxed molecules. Atoms in no particular order

| atom | x (Å) | y (Å) | z (Å) |
| --- | --- | --- | --- |
| H1 | -0.120 | -1.777 | -0.156 |
| H2 | -0.060 | 2.944 | -3.586 |
| C3 | 0.281 | -2.221 | 1.907 |
| H4 | 0.868 | -3.097 | 1.632 |
| C5 | 0.877 | -1.614 | 3.096 |
| H6 | 0.455 | 0.133 | -1.405 |
| H7 | -1.536 | 1.502 | 0.505 |
| H8 | 1.224 | -0.840 | 0.536 |
| C9 | 0.236 | -1.258 | 0.737 |
| H10 | -0.728 | -2.553 | 2.148 |
| N11 | 1.368 | -1.136 | 4.027 |
| N12 | 0.063 | 2.106 | -3.047 |
| O13 | -1.442 | 2.855 | -1.538 |
| C14 | -0.252 | 0.857 | -1.028 |
| H15 | 0.873 | 1.543 | -3.219 |
| C16 | -0.606 | 2.030 | -1.859 |
| C17 | -0.835 | 0.750 | 0.172 |
| O18 | -0.666 | -0.223 | 1.081 |

Bonds of each atom but hydrogen, with their lengths:
C3: H4 1.090, C5 1.462, C9 1.516, H10 1.089
C5: C3 1.462, N11 1.156
C9: H1 1.092, C3 1.516, H8 1.091, O18 1.415
N11: C5 1.156
N12: H2 1.004, H15 1.001, C16 1.366
O13: C16 1.218
C14: H6 1.080, C16 1.480, C17 1.338
C16: N12 1.366, O13 1.218, C14 1.480
C17: H7 1.081, C14 1.338, O18 1.342
O18: C9 1.415, C17 1.342

Double bonds: O13=C16, C14=C17
Triple bond: C5#N11

SMILES: N#CCCO/C=C/C(N)=O

Atoms in the order of the SMILES: N11, C5, C3, C9, O18, C17, C14, C16, N12, O13

| atom | x (Å) | y (Å) | z (Å) |
| --- | --- | --- | --- |
| N1 | -1.128 | 0.614 | 2.152 |
| H2 | -0.459 | -1.079 | 0.154 |
| H3 | 1.228 | 1.283 | -0.993 |
| N4 | 1.218 | -0.457 | -1.980 |
| H5 | -1.555 | 1.412 | 2.583 |
| H6 | 0.058 | 1.833 | 0.973 |
| S7 | 0.632 | -2.057 | -2.036 |
| H8 | -1.693 | -0.217 | 2.163 |
| H9 | 1.275 | -2.359 | -3.165 |
| C10 | -0.049 | -0.078 | 0.098 |
| C11 | 0.832 | 0.270 | -0.990 |
| C12 | -0.359 | 0.835 | 1.040 |

Bonds of each atom but hydrogen, with their lengths:
N1: H5 1.002, H8 1.005, C12 1.370
N4: S7 1.705, C11 1.287
S7: N4 1.705, H9 1.334
C10: H2 1.083, C11 1.443, C12 1.348
C11: H3 1.088, N4 1.287, C10 1.443
C12: N1 1.370, H6 1.084, C10 1.348

Double bonds: N4=C11, C10=C12

SMILES: N/C=C/C=N\S

Atoms in the order of the SMILES: N1, C12, C10, C11, N4, S7

| atom | x (Å) | y (Å) | z (Å) |
| --- | --- | --- | --- |
| H1 | -2.246 | -0.792 | -0.715 |
| H2 | -2.878 | 0.357 | 0.468 |
| O3 | 3.518 | -0.355 | 0.460 |
| C4 | -0.813 | 0.705 | -0.064 |
| H5 | -0.312 | 2.356 | -1.386 |
| H6 | 1.986 | 1.172 | -1.388 |
| H7 | 0.084 | -0.715 | -1.408 |
| N8 | 1.654 | 0.538 | -0.681 |
| C9 | -0.497 | 1.501 | 1.199 |
| C10 | 2.358 | -0.276 | 0.158 |
| H11 | -1.361 | 1.135 | -2.122 |
| C12 | -1.143 | 1.673 | -1.199 |
| H13 | 0.388 | 2.121 | 1.065 |
| H14 | -0.335 | 0.853 | 2.060 |
| C15 | 1.168 | -2.525 | 0.207 |
| H16 | 0.768 | -0.930 | 1.556 |
| H17 | -2.015 | 2.275 | -0.944 |
| H18 | -1.788 | -0.934 | 0.982 |
| C19 | 0.365 | -0.156 | -0.513 |
| C20 | 1.082 | -1.060 | 0.524 |
| F21 | 1.488 | -2.712 | -1.101 |
| F22 | -0.040 | -3.118 | 0.407 |
| C23 | -2.000 | -0.222 | 0.183 |
| H24 | -1.337 | 2.154 | 1.438 |
| H25 | 1.910 | -3.046 | 0.810 |

Bonds of each atom but hydrogen, with their lengths:
O3: C10 1.201
C4: C9 1.526, C12 1.528, C19 1.527, C23 1.526
N8: H6 1.006, C10 1.365, C19 1.474
C9: C4 1.526, H13 1.089, H14 1.090, H24 1.090
C10: O3 1.201, N8 1.365, C20 1.542
C12: C4 1.528, H5 1.092, H11 1.090, H17 1.090
C15: C20 1.501, F21 1.359, F22 1.360, H25 1.089
C19: C4 1.527, H7 1.092, N8 1.474, C20 1.551
C20: C10 1.542, C15 1.501, H16 1.087, C19 1.551
F21: C15 1.359
F22: C15 1.360
C23: H1 1.092, H2 1.090, C4 1.526, H18 1.091

Double bond: O3=C10

SMILES: CC(C)(C)[C@H]1NC(=O)[C@@H]1C(F)F

Atoms in the order of the SMILES: C9, C4, C23, C12, C19, N8, C10, O3, C20, C15, F21, F22

| atom | x (Å) | y (Å) | z (Å) |
| --- | --- | --- | --- |
| H1 | -1.746 | -0.224 | -4.148 |
| H2 | -1.909 | 0.914 | -2.242 |
| H3 | -0.413 | -0.970 | 3.502 |
| C4 | 0.437 | -0.689 | 1.554 |
| C5 | 1.397 | -1.814 | 1.676 |
| C6 | -1.292 | 0.707 | 2.480 |
| C7 | -0.056 | 0.503 | -2.981 |
| C8 | 2.259 | -1.961 | 2.852 |
| C9 | 0.409 | 0.062 | 0.384 |
| H10 | -1.962 | 0.956 | 3.292 |
| O11 | 1.152 | 0.611 | -2.853 |
| H12 | -0.464 | -1.403 | -3.816 |
| C13 | -1.314 | 1.460 | 1.307 |
| C14 | -0.466 | 1.142 | 0.253 |
| H15 | 1.753 | -2.224 | 0.737 |
| N16 | -0.937 | 1.150 | -2.171 |
| H17 | -1.151 | 2.794 | -0.924 |
| H18 | -1.997 | 2.295 | 1.213 |
| C19 | -0.423 | -0.365 | 2.605 |
| H20 | -0.189 | -0.131 | -4.999 |
| C21 | -0.672 | -0.360 | -4.052 |
| H22 | 0.506 | 2.289 | -1.277 |
| O23 | 1.116 | -2.797 | 2.674 |
| C24 | -0.493 | 1.933 | -1.030 |
| H25 | 3.214 | -2.463 | 2.757 |
| H26 | 1.071 | -0.184 | -0.438 |
| H27 | 2.172 | -1.233 | 3.648 |

Bonds of each atom but hydrogen, with their lengths:
C4: C5 1.484, C9 1.391, C19 1.396
C5: C4 1.484, C8 1.465, H15 1.085, O23 1.429
C6: H10 1.082, C13 1.394, C19 1.386
C7: O11 1.220, N16 1.360, C21 1.507
C8: C5 1.465, O23 1.427, H25 1.083, H27 1.082
C9: C4 1.391, C14 1.396, H26 1.084
O11: C7 1.220
C13: C6 1.394, C14 1.390, H18 1.083
C14: C9 1.396, C13 1.390, C24 1.507
N16: H2 1.003, C7 1.360, C24 1.453
C19: H3 1.082, C4 1.396, C6 1.386
C21: H1 1.087, C7 1.507, H12 1.089, H20 1.087
O23: C5 1.429, C8 1.427
C24: C14 1.507, N16 1.453, H17 1.089, H22 1.089

Double bond: C7=O11
Aromatic bonds: C4:C9, C4:C19, C6:C13, C6:C19, C9:C14, C13:C14

SMILES: CC(=O)NCc1cccc([C@H]2CO2)c1

Atoms in the order of the SMILES: C21, C7, O11, N16, C24, C14, C13, C6, C19, C4, C5, C8, O23, C9

| atom | x (Å) | y (Å) | z (Å) |
| --- | --- | --- | --- |
| H1 | 2.323 | 1.135 | 3.542 |
| H2 | 2.691 | 2.694 | 4.301 |
| H3 | 1.377 | 0.527 | 0.277 |
| H4 | -2.724 | -4.393 | -1.172 |
| H5 | -1.755 | 0.899 | -1.674 |
| C6 | 0.347 | 2.109 | -0.418 |
| O7 | 1.117 | 3.720 | 2.528 |
| N8 | 1.395 | 2.931 | 0.073 |
| C9 | -2.151 | -1.213 | -1.835 |
| H10 | -0.240 | -3.663 | -0.529 |
| C11 | -1.751 | -2.510 | -1.530 |
| C12 | -0.581 | -2.669 | -0.786 |
| H13 | 3.753 | 2.028 | 3.030 |
| C14 | -1.425 | -0.096 | -1.426 |
| H15 | -1.998 | -4.251 | -2.767 |
| H16 | -3.498 | -3.400 | -2.406 |
| C17 | -2.538 | -3.702 | -1.994 |
| C18 | -0.260 | -0.278 | -0.687 |
| C19 | 0.156 | -1.572 | -0.369 |
| C20 | 2.729 | 2.131 | 3.376 |
| H21 | -3.055 | -1.059 | -2.409 |
| N22 | 0.544 | 0.781 | -0.224 |
| O23 | 2.163 | 2.320 | 1.106 |
| H24 | 0.991 | 3.784 | 0.455 |
| O25 | -0.567 | 2.636 | -1.011 |
| H26 | 1.061 | -1.719 | 0.206 |
| C27 | 1.899 | 2.831 | 2.346 |

Bonds of each atom but hydrogen, with their lengths:
C6: N8 1.420, N22 1.356, O25 1.210
O7: C27 1.198
N8: C6 1.420, O23 1.425, H24 1.018
C9: C11 1.391, C14 1.394, H21 1.082
C11: C9 1.391, C12 1.396, C17 1.502
C12: H10 1.082, C11 1.396, C19 1.386
C14: H5 1.077, C9 1.394, C18 1.392
C17: H4 1.090, C11 1.502, H15 1.091, H16 1.087
C18: C14 1.392, C19 1.396, N22 1.408
C19: C12 1.386, C18 1.396, H26 1.082
C20: H1 1.088, H2 1.084, H13 1.086, C27 1.497
N22: H3 1.005, C6 1.356, C18 1.408
O23: N8 1.425, C27 1.367
O25: C6 1.210
C27: O7 1.198, C20 1.497, O23 1.367

Double bonds: C6=O25, O7=C27
Aromatic bonds: C9:C11, C9:C14, C11:C12, C12:C19, C14:C18, C18:C19

SMILES: CC(=O)ONC(=O)Nc1ccc(C)cc1

Atoms in the order of the SMILES: C20, C27, O7, O23, N8, C6, O25, N22, C18, C14, C9, C11, C17, C12, C19

| atom | x (Å) | y (Å) | z (Å) |
| --- | --- | --- | --- |
| H1 | -1.451 | 1.349 | -1.971 |
| H2 | 1.848 | -2.375 | 0.009 |
| N3 | 0.185 | 1.839 | 0.009 |
| C4 | -0.291 | 2.615 | -0.920 |
| H5 | -1.420 | 3.011 | -2.560 |
| C6 | 0.056 | -1.731 | 1.104 |
| H7 | 1.503 | -0.155 | 1.101 |
| N8 | -1.127 | 2.305 | -1.913 |
| H9 | 0.505 | -3.627 | 0.074 |
| C10 | 0.420 | -0.279 | 1.140 |
| H11 | -1.000 | -1.960 | 1.162 |
| H12 | 0.098 | 0.179 | 2.079 |
| C13 | 0.926 | -2.711 | 0.466 |
| C14 | -0.198 | 0.506 | 0.011 |
| O15 | 0.884 | -2.590 | 1.893 |
| O16 | -0.959 | -0.030 | -0.791 |
| H17 | 0.022 | 3.654 | -0.897 |

Bonds of each atom but hydrogen, with their lengths:
N3: C4 1.301, C14 1.387
C4: N3 1.301, N8 1.335, H17 1.085
C6: C10 1.497, H11 1.082, C13 1.458, O15 1.430
N8: H1 1.011, C4 1.335, H5 1.001
C10: C6 1.497, H7 1.091, H12 1.093, C14 1.508
C13: H2 1.083, C6 1.458, H9 1.082, O15 1.433
C14: N3 1.387, C10 1.508, O16 1.229
O15: C6 1.430, C13 1.433
O16: C14 1.229

Double bonds: N3=C4, C14=O16

SMILES: N/C=N\C(=O)C[C@H]1CO1

Atoms in the order of the SMILES: N8, C4, N3, C14, O16, C10, C6, C13, O15

| atom | x (Å) | y (Å) | z (Å) |
| --- | --- | --- | --- |
| C1 | -1.808 | -0.390 | 1.794 |
| C2 | 2.312 | 0.365 | -2.103 |
| H3 | -0.823 | -1.895 | -0.352 |
| C4 | 1.826 | -0.591 | -1.108 |
| H5 | 2.023 | 0.248 | -3.140 |
| H6 | -0.785 | -0.537 | -1.494 |
| C7 | 0.472 | 0.089 | 1.062 |
| O8 | 1.190 | -1.135 | 1.243 |
| H9 | -1.204 | 2.171 | 1.013 |
| C10 | -1.352 | 1.474 | 0.189 |
| H11 | 2.559 | 1.371 | -1.788 |
| H12 | -0.752 | 1.812 | -0.658 |
| C13 | -1.223 | -0.905 | -0.566 |
| C14 | -0.968 | 0.051 | 0.594 |
| H15 | 1.209 | -1.416 | -1.429 |
| O16 | 3.172 | -0.652 | -1.593 |
| H17 | -2.867 | -0.382 | 1.538 |
| C18 | 1.708 | -0.175 | 0.314 |
| H19 | 2.604 | 0.335 | 0.660 |
| H20 | -2.402 | 1.512 | -0.101 |
| H21 | 0.599 | 0.769 | 1.903 |
| H22 | -1.658 | 0.278 | 2.644 |
| H23 | -1.535 | -1.400 | 2.103 |
| H24 | -2.298 | -0.999 | -0.724 |

Bonds of each atom but hydrogen, with their lengths:
C1: C14 1.530, H17 1.090, H22 1.091, H23 1.091
C2: C4 1.463, H5 1.083, H11 1.083, O16 1.426
C4: C2 1.463, H15 1.079, O16 1.432, C18 1.486
C7: O8 1.431, C14 1.515, C18 1.469, H21 1.089
O8: C7 1.431, C18 1.433
C10: H9 1.089, H12 1.092, C14 1.529, H20 1.090
C13: H3 1.089, H6 1.090, C14 1.525, H24 1.091
C14: C1 1.530, C7 1.515, C10 1.529, C13 1.525
O16: C2 1.426, C4 1.432
C18: C4 1.486, C7 1.469, O8 1.433, H19 1.087

SMILES: CC(C)(C)[C@H]1O[C@H]1[C@H]1CO1

Atoms in the order of the SMILES: C1, C14, C10, C13, C7, O8, C18, C4, C2, O16

| atom | x (Å) | y (Å) | z (Å) |
| --- | --- | --- | --- |
| H1 | -1.987 | -0.648 | 1.374 |
| F2 | 0.291 | 0.917 | -3.140 |
| O3 | 0.909 | 0.814 | 1.049 |
| C4 | 0.010 | 2.218 | -1.203 |
| C5 | -0.065 | -2.432 | 0.590 |
| C6 | -0.197 | -1.768 | 1.884 |
| H7 | -1.081 | 0.003 | 2.748 |
| C8 | -0.249 | 0.515 | 0.879 |
| H9 | 0.792 | -1.549 | 2.285 |
| H10 | 0.100 | -3.385 | -1.461 |
| H11 | -0.507 | 2.952 | -1.817 |
| C12 | -0.987 | -0.461 | 1.765 |
| H13 | -0.701 | -2.432 | 2.587 |
| H14 | 1.450 | 0.611 | -1.548 |
| C15 | 0.021 | -2.935 | -0.503 |
| C16 | 0.956 | 1.427 | -2.071 |
| H17 | 0.576 | 2.716 | -0.418 |
| F18 | 1.905 | 2.268 | -2.560 |
| S19 | -1.234 | 1.169 | -0.438 |

Bonds of each atom but hydrogen, with their lengths:
F2: C16 1.358
O3: C8 1.208
C4: H11 1.088, C16 1.508, H17 1.088, S19 1.798
C5: C6 1.460, C15 1.206
C6: C5 1.460, H9 1.089, C12 1.532, H13 1.090
C8: O3 1.208, C12 1.511, S19 1.770
C12: H1 1.090, C6 1.532, H7 1.091, C8 1.511
C15: C5 1.206, H10 1.061
C16: F2 1.358, C4 1.508, H14 1.088, F18 1.359
F18: C16 1.359
S19: C4 1.798, C8 1.770

Double bond: O3=C8
Triple bond: C5#C15

SMILES: C#CCCC(=O)SCC(F)F

Atoms in the order of the SMILES: C15, C5, C6, C12, C8, O3, S19, C4, C16, F2, F18